Isomers (calculated, isolated molecules, 298.15 K)

C5H3BrN2 (±1.5 kJ/mol):

isomer: enthalpy above the lowest of these (kJ/mol)
N#Cc1ccc(Br)[nH]1: 0
C#Cc1nc(Br)c[nH]1: 129
C#Cc1c[nH]c(Br)n1: 129
C#Cc1cc(Br)n[nH]1: 173

C5H8F2O4S (±0.9 kJ/mol):

O[C@H]1[C@@H](C(F)F)OCSC1(O)O: 0
O[C@H]1[C@H](C(F)F)OCSC1(O)O: 2

C10H14O3 (±1 kJ/mol):

CC(=O)O[C@H](C=O)/C=C/C1CCC1: 0
CC(=O)O[C@H](C=O)/C=C\C1CCC1: 5

C10H17NO2 (±1 kJ/mol):

C(=N\C1CCOCC1)/[C@H]1CCCO1: 0
C(=N/C1CCOCC1)/[C@H]1CCCO1: 15

C6H5N3O3 (±2 kJ/mol):

NC(=O)c1ccncc1[N+](=O)[O-]: 0
Cc1nc(C=O)cc([N+](=O)[O-])n1: 53
CC(=O)c1cnc([N+](=O)[O-])cn1: 66

C7H11NO4 (±0.9 kJ/mol):

NCC(=O)/C=C/[C@H](O)CC(=O)O: 0
NCC(=O)/C=C\[C@H](O)CC(=O)O: 1

C16H28N2S (±3 kJ/mol):

C1C[C@H](N[C@H]2CS[C@H]3CCN[C@@H]23)C[C@@H]2CCC[C@@H]2C1: 0
CC[C@H]1CCCC[C@H]1/C=C/[C@@H]1C[C@@H]2SCN[C@H]2CN1: 30
C1CS[C@]2(CCN3CCC[C@H]4NCC[C@H]43)CC[C@@H]2C1: 76
CN[C@H]1[C@H](C)[C@H](C#CC2CCCCCC2)CN[C@@H]1S: 163

C13H22N4O2 (±1.2 kJ/mol):

C[C@H](CCCO)[C@]1(C=O)CC[C@@H]1N(C)c1cnn[nH]1: 0
C[C@H](CCCO)[C@@]1(C=O)CC[C@H]1N(C)c1cnn[nH]1: 2
C[C@H](CCCO)[C@@]1(C=O)CC[C@@H]1N(C)c1cnn[nH]1: 2
C[C@H](CCCO)[C@]1(C=O)CC[C@H]1N(C)c1cnn[nH]1: 11